## Calculated isomers (isolated molecules, 298.15 K)

### C10H12O (±0.02 eV)

{"isomer": "C#CC/C=C/C(=O)CC1CC1", "relative_enthalpy_ev": 2.705}
{"isomer": "CC#C/C=C\\[C@H](C=O)C1CC1", "relative_enthalpy_ev": 2.703}
{"isomer": "C=C(/C=C\\C#CC)CC(C)=O", "relative_enthalpy_ev": 1.879}
{"isomer": "CC1=CCC[C@H]1c1ccco1", "relative_enthalpy_ev": 0.399}
{"isomer": "C/C(=C/CO)c1ccccc1", "relative_enthalpy_ev": 0.087}
{"isomer": "Cc1ccc(/C=C/CO)cc1", "relative_enthalpy_ev": 0.000}

### C8H14O3 (±0.009 eV)

{"isomer": "COC(=O)CO/C=C\\C(C)C", "relative_enthalpy_ev": 0.040}
{"isomer": "COC(=O)CO/C=C/C(C)C", "relative_enthalpy_ev": 0.000}

### C15H13N5O2S (±0.014 eV)

{"isomer": "O[C@H](c1ccccc1)[C@H]1CSc2ncc(Cc3nnno3)nc21", "relative_enthalpy_ev": 0.012}
{"isomer": "O[C@H](c1ccccc1)[C@@H]1CSc2ncc(Cc3nnno3)nc21", "relative_enthalpy_ev": 0.000}